Bonds broken and formed, calculated (isolated molecules, 298.15 K, bond dissociation enthalpies in kcal/mol, ±0.6 kcal/mol):

OCC1COC(Cc2ccccc2)C1 + [H][H] (hydrogen) -> c1ccccc1 (benzene) + CC1CC(CO)CO1
Broken: C-C in OCC1COC(Cc2ccccc2)C1 104.1, H-H in [H][H] (hydrogen) 104.1
Formed: C-H in c1ccccc1 (benzene) 112.6, C-H in CC1CC(CO)CO1 103.3
ΔH = 208.2 - 215.9 = -7.7 kcal/mol